# Computed reaction energies (isolated molecules, 298.15 K, ±0.4 to 0.9 kcal/mol)

{"reaction": "C[Si](C)(C)BC[Si](C)(C)CCl + Cl = C[Si](C)(C)BC[Si](C)(C)C + ClCl", "type": "reverse of the chlorination of a saturated carbon", "delta_h_kcal_per_mol": 26.5}
{"reaction": "C[Si](C)(C)BC(Cl)[Si](C)(C)C + Cl = C[Si](C)(C)BC[Si](C)(C)C + ClCl", "type": "reverse of the chlorination of a saturated carbon", "delta_h_kcal_per_mol": 27.2}
{"reaction": "C[Si](C)(C)CBC=O + [H][H] = C[Si](C)(C)CBCO", "type": "reverse of the loss of hydrogen from the alcohol", "delta_h_kcal_per_mol": -24.5}
{"reaction": "C[Si](C)(C)C(Cl)BCO + Cl = C[Si](C)(C)CBCO + ClCl", "type": "reverse of the chlorination of a saturated carbon", "delta_h_kcal_per_mol": 24.7}
{"reaction": "Cc1ccc(BC(Cl)P(C)C)cc1 + Cl = Cc1ccc(BCP(C)C)cc1 + ClCl", "type": "reverse of the chlorination of a saturated carbon", "delta_h_kcal_per_mol": 27.8}
{"reaction": "Cc1ccc(BCP(C)C)cc1[N+](=O)[O-] + O = Cc1ccc(BCP(C)C)cc1 + O[N+](=O)[O-]", "type": "reverse of the nitration of the aromatic ring with nitric acid", "delta_h_kcal_per_mol": 28.8}
{"reaction": "Cc1ccc(CBC(F)(F)F)cc1Cl + Cl = Cc1ccc(CBC(F)(F)F)cc1 + ClCl", "type": "reverse of the chlorination of the aromatic ring", "delta_h_kcal_per_mol": 29.5}
{"reaction": "Cc1ccc(CBN(C)CCl)cc1 + Cl = Cc1ccc(CBN(C)C)cc1 + ClCl", "type": "reverse of the chlorination of a saturated carbon", "delta_h_kcal_per_mol": 30.9}
{"reaction": "Cc1ccc(CBN(C)C)cc1Cl + Cl = Cc1ccc(CBN(C)C)cc1 + ClCl", "type": "reverse of the chlorination of the aromatic ring", "delta_h_kcal_per_mol": 31.0}
{"reaction": "O=[N+]([O-])c1ccccc1OCBCCl + O = ClCBCOc1ccccc1 + O[N+](=O)[O-]", "type": "reverse of the nitration of the aromatic ring with nitric acid", "delta_h_kcal_per_mol": 26.2}
{"reaction": "OCBOc1ccccc1 + Cl = ClCBOc1ccccc1 + O", "type": "reverse of the exchange of chlorine for hydroxyl", "delta_h_kcal_per_mol": -8.5}
{"reaction": "ClCBOc1ccc(Cl)cc1 + Cl = ClCBOc1ccccc1 + ClCl", "type": "reverse of the chlorination of the aromatic ring", "delta_h_kcal_per_mol": 28.7}
{"reaction": "ClCCBc1ccnc(Cl)c1 + Cl = ClCCBc1ccncc1 + ClCl", "type": "reverse of the chlorination of the aromatic ring", "delta_h_kcal_per_mol": 30.5}
{"reaction": "O=[N+]([O-])c1cc(BCCCl)ccn1 + O = ClCCBc1ccncc1 + O[N+](=O)[O-]", "type": "reverse of the nitration of the aromatic ring with nitric acid", "delta_h_kcal_per_mol": 28.4}
{"reaction": "CCCCCBc1ccc(Cl)cc1 = Clc1ccc(BCC2CCC2)cc1 + [H][H]", "type": "reverse of the opening of the four-membered ring with hydrogen", "delta_h_kcal_per_mol": 33.3}
{"reaction": "Clc1ccc(BCC2CCC2)cc1Cl + Cl = Clc1ccc(BCC2CCC2)cc1 + ClCl", "type": "reverse of the chlorination of the aromatic ring", "delta_h_kcal_per_mol": 27.3}
{"reaction": "Clc1ccc(CBc2cccs2)c(Cl)c1 + Cl = Clc1ccc(CBc2cccs2)cc1 + ClCl", "type": "reverse of the chlorination of the aromatic ring", "delta_h_kcal_per_mol": 30.1}
{"reaction": "O=[N+]([O-])c1csc(BCc2ccc(Cl)cc2)c1 + O = Clc1ccc(CBc2cccs2)cc1 + O[N+](=O)[O-]", "type": "reverse of the nitration of the aromatic ring with nitric acid", "delta_h_kcal_per_mol": 28.2}
{"reaction": "CCBF + CF = FBCCF + C", "type": "reverse of the exchange of groups with methane", "delta_h_kcal_per_mol": -6.3}
{"reaction": "FBCC(F)Cl + Cl = FBCCF + ClCl", "type": "reverse of the chlorination of a saturated carbon", "delta_h_kcal_per_mol": 30.9}
{"reaction": "CBCF + CCc1ccccc1 = FCBCCc1ccccc1 + C", "type": "reverse of the exchange of groups with methane", "delta_h_kcal_per_mol": -0.8}
{"reaction": "O=[N+]([O-])c1ccc(CCBCF)cc1 + O = FCBCCc1ccccc1 + O[N+](=O)[O-]", "type": "reverse of the nitration of the aromatic ring with nitric acid", "delta_h_kcal_per_mol": 31.0}